**Computed conformers (gas phase, atoms numbered as in the SMILES, hydrogens last, ±0.4 kJ/mol)**

**C=C[C@@H](OC/C=C\Br)C(=O)OC**

| conformer | shape | ΔE (kJ/mol) |
| --- | --- | --- |
| 1 | C1-C2-C3-O4 132°; C2-C3-O4-C5 -174°; C3-O4-C5-C6 70°; O4-C5-C6-C7 -113°; C2-C3-C9-O10 -98° | 0.00 |
| 2 | C1-C2-C3-O4 -1°; C2-C3-O4-C5 -167°; C3-O4-C5-C6 -177°; O4-C5-C6-C7 -150°; C2-C3-C9-O10 -111° | 1.03 |
| 3 | C1-C2-C3-O4 133°; C2-C3-O4-C5 -174°; C3-O4-C5-C6 179°; O4-C5-C6-C7 -159°; C2-C3-C9-O10 -92° | 3.73 |
| 4 | C1-C2-C3-O4 133°; C2-C3-O4-C5 -171°; C3-O4-C5-C6 -177°; O4-C5-C6-C7 -139°; C2-C3-C9-O10 -95° | 3.89 |
| 5 | C1-C2-C3-O4 133°; C2-C3-O4-C5 -174°; C3-O4-C5-C6 177°; O4-C5-C6-C7 179°; C2-C3-C9-O10 99° | 5.32 |

**C=C[C@@H](OC/C=C/Br)N(C)C**

| conformer | shape | ΔE (kJ/mol) |
| --- | --- | --- |
| 1 | C1-C2-C3-O4 -4°; C2-C3-O4-C5 -86°; C3-O4-C5-C6 173°; O4-C5-C6-C7 -2°; C2-C3-N9-C10 169° | 0.00 |
| 2 | C1-C2-C3-O4 -3°; C2-C3-O4-C5 -89°; C3-O4-C5-C6 -76°; O4-C5-C6-C7 120°; C2-C3-N9-C10 -65° | 0.23 |
| 3 | C1-C2-C3-O4 136°; C2-C3-O4-C5 -170°; C3-O4-C5-C6 -179°; O4-C5-C6-C7 0°; C2-C3-N9-C10 74° | 1.65 |
| 4 | C1-C2-C3-O4 -6°; C2-C3-O4-C5 -86°; C3-O4-C5-C6 174°; O4-C5-C6-C7 120°; C2-C3-N9-C10 -65° | 3.75 |
| 5 | C1-C2-C3-O4 120°; C2-C3-O4-C5 -71°; C3-O4-C5-C6 -175°; O4-C5-C6-C7 0°; C2-C3-N9-C10 171° | 4.67 |

**C=C[C@@H](OC/C=C\Br)N(C)C**

| conformer | shape | ΔE (kJ/mol) |
| --- | --- | --- |
| 1 | C1-C2-C3-O4 -4°; C2-C3-O4-C5 -87°; C3-O4-C5-C6 -78°; O4-C5-C6-C7 118°; C2-C3-N9-C10 168° | 0.00 |
| 2 | C1-C2-C3-O4 5°; C2-C3-O4-C5 -124°; C3-O4-C5-C6 70°; O4-C5-C6-C7 -119°; C2-C3-N9-C10 -64° | 2.13 |
| 3 | C1-C2-C3-O4 119°; C2-C3-O4-C5 -80°; C3-O4-C5-C6 -78°; O4-C5-C6-C7 122°; C2-C3-N9-C10 172° | 2.87 |
| 4 | C1-C2-C3-O4 138°; C2-C3-O4-C5 -170°; C3-O4-C5-C6 178°; O4-C5-C6-C7 -172°; C2-C3-N9-C10 76° | 3.34 |
| 5 | C1-C2-C3-O4 136°; C2-C3-O4-C5 -172°; C3-O4-C5-C6 173°; O4-C5-C6-C7 156°; C2-C3-N9-C10 -54° | 3.39 |

**C=C[C@@H](OC/C=C\Br)[N+](=O)[O-]**

| conformer | shape | ΔE (kJ/mol) |
| --- | --- | --- |
| 1 | C1-C2-C3-O4 140°; C2-C3-O4-C5 -170°; C3-O4-C5-C6 72°; O4-C5-C6-C7 -111°; C2-C3-N9-O10 80° | 0.00 |
| 2 | C1-C2-C3-O4 5°; C2-C3-O4-C5 -154°; C3-O4-C5-C6 -64°; O4-C5-C6-C7 113°; C2-C3-N9-O10 76° | 0.28 |
| 3 | C1-C2-C3-O4 6°; C2-C3-O4-C5 -166°; C3-O4-C5-C6 180°; O4-C5-C6-C7 -132°; C2-C3-N9-O10 70° | 1.05 |
| 4 | C1-C2-C3-O4 139°; C2-C3-O4-C5 -159°; C3-O4-C5-C6 -67°; O4-C5-C6-C7 114°; C2-C3-N9-O10 -87° | 1.56 |
| 5 | C1-C2-C3-O4 137°; C2-C3-O4-C5 -171°; C3-O4-C5-C6 -179°; O4-C5-C6-C7 -136°; C2-C3-N9-O10 86° | 2.96 |